## Reaction energies (calculated, isolated molecules, 298.15 K, from a machine-learned potential, ±0.7 kcal/mol)

reaction                                                                               type                                                   ΔH (kcal/mol)  ΔG (kcal/mol)
CSC1=CCCS1(=O)=O + chlorine (ClCl) ⇌ CSC1=CCC(Cl)S1(=O)=O + hydrogen chloride (Cl)     chlorination of a saturated carbon                     -24.1          -23.5
CSC1=CCCS1(=O)=O + hydrogen bromide (Br) ⇌ CSC1C(Br)CCS1(=O)=O                         addition of hydrogen bromide to the C=C bond           -13.4          -2.0
CCCC(=O)c1cccc(C=O)c1 + hydrogen peroxide (OO) ⇌ CCCC(=O)c1cccc(C(=O)O)c1 + water (O)  oxidation of the C(=O)-H group with hydrogen peroxide  -87.4          -86.3
CCCC(=O)c1cccc(C=O)c1 + water (O) ⇌ CCCC(=O)c1cccc(C(O)O)c1                            hydration of the carbonyl group                        -3.7           7.7
CSCCC(S)CC1CC1 + hydrogen ([H][H]) ⇌ CCCCC(S)CCSC                                      opening of the three-membered ring with hydrogen       -35.1          -26.9
CSCCC(S)CC1CC1 + hydrogen peroxide (OO) ⇌ CS(=O)CCC(S)CC1CC1 + water (O)               oxidation of the sulfur atom with hydrogen peroxide    -53.1          -51.7